**Calculated bonds broken and formed (isolated molecules, 298.15 K, bond dissociation enthalpies in kJ/mol, ±2 kJ/mol)**

CC(=O)OC(C)(O)C#N + N → CC(=O)OC(C)(N)O + C#N; broken C-C in CC(=O)OC(C)(O)C#N 463.8, N-H in N 448.6; formed C-N in CC(=O)OC(C)(N)O 380.7, C-H in C#N 528.3; ΔH 912.4 - 909.0 = 3.4 kJ/mol